A relaxed molecule: calculated positions (Å); atoms in no particular order

Positions:
C1 0.001 1.657 2.395
H2 -3.360 -1.469 -1.886
C3 -0.556 -1.027 -1.185
H4 1.428 -1.696 -0.924
H5 0.555 1.056 4.381
C6 -3.157 -0.410 -1.746
H7 -3.854 0.199 -2.317
C8 1.747 0.079 2.885
H9 -3.197 -0.138 -0.693
N10 -1.070 -2.416 -1.340
C11 0.249 1.510 1.034
H12 -0.337 2.058 0.306
H13 -0.774 2.333 2.729
C14 0.748 0.942 3.324
C15 0.931 -0.859 -1.421
H16 2.780 -0.731 1.190
O17 -0.312 -3.150 -1.927
S18 -1.531 -0.014 -2.388
C19 1.995 -0.064 1.525
O20 -1.282 1.403 -2.038
C21 1.251 0.649 0.584
H22 -0.881 -0.691 -0.198
H23 1.149 -0.962 -2.485
H24 2.573 0.460 -1.081
H25 2.337 -0.476 3.602
C26 1.500 0.463 -0.890
H27 1.068 1.297 -1.439

SMILES: C[S@@](=O)[C@H](CCc1ccccc1)N=O